## Computed conformers (isolated molecules, atoms numbered as in the SMILES, hydrogens last, from a machine-learned potential, ±0.1 kcal/mol)

### CCO[C@H]1CNCC[C@H](C[C@@H]2CC[C@H]3NCC[C@H]23)C1

conformer: shape, ΔE (kcal/mol)
1: C1-C2-O3-C4 -171°; C2-O3-C4-C5 170°; C8-C9-C10-C11 179°; C9-C10-C11-C12 -62°, 0.00
2: C1-C2-O3-C4 173°; C2-O3-C4-C5 66°; C8-C9-C10-C11 77°; C9-C10-C11-C12 -168°, 0.08
3: C1-C2-O3-C4 172°; C2-O3-C4-C5 65°; C8-C9-C10-C11 166°; C9-C10-C11-C12 -65°, 0.08
4: C1-C2-O3-C4 -84°; C2-O3-C4-C5 159°; C8-C9-C10-C11 69°; C9-C10-C11-C12 -167°, 1.09
5: C1-C2-O3-C4 -180°; C2-O3-C4-C5 81°; C8-C9-C10-C11 172°; C9-C10-C11-C12 -139°, 2.07

### CCO[C@H]1CNCC[C@H](C[C@@H]2CC[C@H]3NCC[C@@H]23)C1

1: C1-C2-O3-C4 84°; C2-O3-C4-C5 86°; C8-C9-C10-C11 74°; C9-C10-C11-C12 -171°; hydrogen bond N6-H···O3 2.29 Å, 0.00
2: C1-C2-O3-C4 170°; C2-O3-C4-C5 58°; C8-C9-C10-C11 176°; C9-C10-C11-C12 -57°, 0.53
3: C1-C2-O3-C4 166°; C2-O3-C4-C5 67°; C8-C9-C10-C11 156°; C9-C10-C11-C12 -165°, 0.86
4: C1-C2-O3-C4 -83°; C2-O3-C4-C5 156°; C8-C9-C10-C11 69°; C9-C10-C11-C12 -179°, 2.58

### CCO[C@H]1CNCC[C@@H](C[C@H]2CC[C@H]3NCC[C@H]23)C1

1: C1-C2-O3-C4 180°; C2-O3-C4-C5 154°; C8-C9-C10-C11 -167°; C9-C10-C11-C12 60°, 0.00
2: C1-C2-O3-C4 -83°; C2-O3-C4-C5 152°; C8-C9-C10-C11 -169°; C9-C10-C11-C12 61°, 1.37
3: C1-C2-O3-C4 173°; C2-O3-C4-C5 67°; C8-C9-C10-C11 -167°; C9-C10-C11-C12 60°, 1.65
4: C1-C2-O3-C4 179°; C2-O3-C4-C5 154°; C8-C9-C10-C11 -61°; C9-C10-C11-C12 83°, 1.81
5: C1-C2-O3-C4 -171°; C2-O3-C4-C5 171°; C8-C9-C10-C11 54°; C9-C10-C11-C12 70°, 2.09

### CCO[C@H]1CNCC[C@H](O)[C@H]1CO

1: C1-C2-O3-C4 170°; C2-O3-C4-C5 67°; C8-C9-O10-H28 177°; C9-C11-C12-O13 47°; C11-C12-O13-H32 55°; hydrogen bond O10-H···O13 2.03 Å; hydrogen bond O13-H···O3 1.96 Å, 0.00
2: C1-C2-O3-C4 178°; C2-O3-C4-C5 155°; C8-C9-O10-H28 58°; C9-C11-C12-O13 69°; C11-C12-O13-H32 21°; hydrogen bond O13-H···N6 1.86 Å, 2.39
3: C1-C2-O3-C4 177°; C2-O3-C4-C5 148°; C8-C9-O10-H28 -174°; C9-C11-C12-O13 -162°; C11-C12-O13-H32 -59°; hydrogen bond O13-H···O3 1.98 Å, 3.81
4: C1-C2-O3-C4 83°; C2-O3-C4-C5 86°; C8-C9-O10-H28 172°; C9-C11-C12-O13 74°; C11-C12-O13-H32 74°; hydrogen bond O13-H···O3 2.17 Å, 4.11
5: C1-C2-O3-C4 -178°; C2-O3-C4-C5 86°; C8-C9-O10-H28 49°; C9-C11-C12-O13 -176°; C11-C12-O13-H32 78°, 4.19

### CCO[C@H]1CNCC[C@H](O)[C@@H]1CO

1: C1-C2-O3-C4 179°; C2-O3-C4-C5 107°; C8-C9-O10-H28 -54°; C9-C11-C12-O13 -66°; C11-C12-O13-H32 39°; hydrogen bond O10-H···N6 2.05 Å; hydrogen bond O13-H···O10 2.05 Å, 0.00
2: C1-C2-O3-C4 165°; C2-O3-C4-C5 -75°; C8-C9-O10-H28 -59°; C9-C11-C12-O13 -66°; C11-C12-O13-H32 45°; hydrogen bond O10-H···N6 2.01 Å; hydrogen bond O13-H···O10 1.99 Å, 1.86
3: C1-C2-O3-C4 176°; C2-O3-C4-C5 153°; C8-C9-O10-H28 -75°; C9-C11-C12-O13 53°; C11-C12-O13-H32 -174°; hydrogen bond O10-H···O13 2.02 Å, 2.40
4: C1-C2-O3-C4 179°; C2-O3-C4-C5 87°; C8-C9-O10-H28 -49°; C9-C11-C12-O13 66°; C11-C12-O13-H32 -179°; hydrogen bond O10-H···N6 2.06 Å, 2.59
5: C1-C2-O3-C4 -176°; C2-O3-C4-C5 85°; C8-C9-O10-H28 -62°; C9-C11-C12-O13 -51°; C11-C12-O13-H32 -170°; hydrogen bond O10-H···O13 2.16 Å, 3.96

### CCO[C@H]1CNCC[C@@H](O)[C@H]1CO

1: C1-C2-O3-C4 -178°; C2-O3-C4-C5 97°; C8-C9-O10-H28 65°; C9-C11-C12-O13 74°; C11-C12-O13-H32 -59°; hydrogen bond O10-H···O3 1.99 Å; hydrogen bond O13-H···O10 2.03 Å, 0.00
2: C1-C2-O3-C4 -179°; C2-O3-C4-C5 97°; C8-C9-O10-H28 78°; C9-C11-C12-O13 71°; C11-C12-O13-H32 -52°; hydrogen bond O10-H···O3 1.81 Å; hydrogen bond O13-H···O10 2.04 Å, 0.29
3: C1-C2-O3-C4 172°; C2-O3-C4-C5 62°; C8-C9-O10-H28 64°; C9-C11-C12-O13 73°; C11-C12-O13-H32 -56°; hydrogen bond O10-H···O3 1.98 Å; hydrogen bond O13-H···O10 2.04 Å, 0.98
4: C1-C2-O3-C4 176°; C2-O3-C4-C5 78°; C8-C9-O10-H28 71°; C9-C11-C12-O13 -164°; C11-C12-O13-H32 -175°; hydrogen bond O10-H···O3 2.07 Å, 1.32
5: C1-C2-O3-C4 82°; C2-O3-C4-C5 79°; C8-C9-O10-H28 65°; C9-C11-C12-O13 73°; C11-C12-O13-H32 -56°; hydrogen bond O10-H···O3 1.98 Å; hydrogen bond O13-H···O10 2.02 Å, 2.56